## Deprotonation enthalpies (computed, gas phase, 298.15 K, ±0.02 eV)

### C=CC(=O)C=CCO

| ion formed | atom | deprotonation enthalpy (eV) |
| --- | --- | --- |
| C=CC(=O)C=CC[O-] | O | 15.746 |

### NC(=O)c1cccnn1

| ion formed | atom | deprotonation enthalpy (eV) |
| --- | --- | --- |
| [NH-]C(=O)c1cccnn1 | N | 15.498 |